## Bond lengths and angles, calculated (isolated molecules, atoms numbered as in the SMILES, hydrogens last)

### C=C[C@H](CC)[C@H](C)[C@H]1[C@H]2CCC[C@H]2CCN[C@@H]1O

bond: length (Å)
C1=C2: 1.332
C2-C3: 1.501
C3-C4: 1.547
C4-C5: 1.523
C3-C6: 1.544
C6-C7: 1.527
C6-C8: 1.547
C8-C9: 1.538
C9-C10: 1.539
C10-C11: 1.549
C11-C12: 1.545
C12-C13: 1.530
C13-C14: 1.531
C14-C15: 1.521
C15-N16: 1.461
N16-C17: 1.436
C17-O18: 1.435
C17-C8: 1.533
C13-C9: 1.541

angle: value (degrees)
C1-C2-C3: 125.1
C2-C3-C4: 109.4
C2-C3-C6: 110.3
C4-C3-C6: 112.8
C3-C4-C5: 113.0
C3-C6-C7: 110.5
C3-C6-C8: 112.9
C7-C6-C8: 112.5
C6-C8-C9: 113.8
C6-C8-C17: 108.9
C9-C8-C17: 116.2
C8-C9-C10: 120.3
C8-C9-C13: 115.8
C10-C9-C13: 103.1

### C=C[C@H](CC)[C@H](C)[C@H]1[C@H]2CCC[C@@H]2CCN[C@H]1O

bond: length (Å)
C1=C2: 1.334
C2-C3: 1.501
C3-C4: 1.537
C4-C5: 1.522
C3-C6: 1.547
C6-C7: 1.531
C6-C8: 1.547
C8-C9: 1.544
C9-C10: 1.534
C10-C11: 1.547
C11-C12: 1.547
C12-C13: 1.525
C13-C14: 1.517
C14-C15: 1.526
C15-N16: 1.459
N16-C17: 1.456
C17-O18: 1.414
C17-C8: 1.535
C13-C9: 1.531

angle: value (degrees)
C1-C2-C3: 125.2
C2-C3-C4: 110.1
C2-C3-C6: 113.0
C4-C3-C6: 111.3
C3-C4-C5: 112.5
C3-C6-C7: 111.0
C3-C6-C8: 114.7
C7-C6-C8: 109.4
C6-C8-C9: 110.8
C6-C8-C17: 113.6
C9-C8-C17: 115.6
C8-C9-C10: 119.3
C8-C9-C13: 117.5
C10-C9-C13: 100.0

### C=C[C@H](CC)[C@H](C)[C@H]1[C@@H]2CCC[C@H]2CCN[C@@H]1O

bond: length (Å)
C1=C2: 1.332
C2-C3: 1.502
C3-C4: 1.535
C4-C5: 1.523
C3-C6: 1.548
C6-C7: 1.530
C6-C8: 1.553
C8-C9: 1.538
C9-C10: 1.536
C10-C11: 1.529
C11-C12: 1.541
C12-C13: 1.539
C13-C14: 1.518
C14-C15: 1.516
C15-N16: 1.459
N16-C17: 1.435
C17-O18: 1.435
C17-C8: 1.544
C13-C9: 1.545

angle: value (degrees)
C1-C2-C3: 125.3
C2-C3-C4: 109.5
C2-C3-C6: 108.6
C4-C3-C6: 113.0
C3-C4-C5: 113.3
C3-C6-C7: 110.6
C3-C6-C8: 117.2
C7-C6-C8: 111.7
C6-C8-C9: 116.5
C6-C8-C17: 105.4
C9-C8-C17: 114.9
C8-C9-C10: 115.1
C8-C9-C13: 113.6
C10-C9-C13: 100.2

### C=C[C@H](CC)[C@@H](C)[C@H]1[C@@H]2CCC[C@H]2CCN[C@H]1O

bond: length (Å)
C1=C2: 1.332
C2-C3: 1.500
C3-C4: 1.535
C4-C5: 1.523
C3-C6: 1.548
C6-C7: 1.529
C6-C8: 1.547
C8-C9: 1.535
C9-C10: 1.554
C10-C11: 1.535
C11-C12: 1.523
C12-C13: 1.528
C13-C14: 1.523
C14-C15: 1.526
C15-N16: 1.457
N16-C17: 1.448
C17-O18: 1.419
C17-C8: 1.541
C13-C9: 1.546

angle: value (degrees)
C1-C2-C3: 125.2
C2-C3-C4: 109.1
C2-C3-C6: 110.4
C4-C3-C6: 111.6
C3-C4-C5: 113.1
C3-C6-C7: 112.3
C3-C6-C8: 113.5
C7-C6-C8: 112.5
C6-C8-C9: 109.8
C6-C8-C17: 116.5
C9-C8-C17: 111.2
C8-C9-C10: 112.3
C8-C9-C13: 116.2
C10-C9-C13: 105.5

### C#CC/C=C/c1cccc(N)c1

bond: length (Å)
C1#C2: 1.205
C2-C3: 1.460
C3-C4: 1.505
C4=C5: 1.335
C5-C6: 1.469
C6:C7: 1.399
C7:C8: 1.386
C8:C9: 1.390
C9:C10: 1.394
C10-N11: 1.397
C10:C12: 1.395
C12:C6: 1.394

angle: value (degrees)
C1-C2-C3: 179.8
C2-C3-C4: 114.7
C3-C4-C5: 125.1
C4-C5-C6: 125.9
C5-C6-C7: 123.0
C5-C6-C12: 118.1
C7-C6-C12: 118.9
C6-C7-C8: 119.8
C7-C8-C9: 121.1
C8-C9-C10: 119.8
C9-C10-N11: 120.7
C9-C10-C12: 118.9
N11-C10-C12: 120.3
C10-C12-C6: 121.5

### C=Cc1cnccc1[N+](=O)[O-]

bond: length (Å)
C1=C2: 1.335
C2-C3: 1.470
C3:C4: 1.405
C4:N5: 1.328
N5:C6: 1.336
C6:C7: 1.386
C7:C8: 1.384
C8-N9: 1.470
N9=O10: 1.221
N9-O11: 1.222
C8:C3: 1.392

angle: value (degrees)
C1-C2-C3: 123.1
C2-C3-C4: 120.2
C2-C3-C8: 125.2
C4-C3-C8: 114.6
C3-C4-N5: 125.3
C4-N5-C6: 117.6
N5-C6-C7: 123.1
C6-C7-C8: 117.6
C7-C8-N9: 117.0
C7-C8-C3: 121.7
N9-C8-C3: 121.3
C8-N9-O10: 117.7
C8-N9-O11: 117.0
O10-N9-O11: 125.3